One bond to hydrogen stretched or pressed, computed positions (nm) and forces (kJ/mol/nm, ±9). Atoms in the order of the SMILES, hydrogens last

molecule                             bond    relaxed length (nm)  length (nm)  force on H, away from its neighbour (kJ/mol/nm)  energy above the relaxed shape (kJ/mol)
COC(=O)[C@H](O)[C@H](O)C[Si](C)(C)C  C1–H15  0.1085               0.1194       -2592                                            15.5
Cc1ccc([C@@H]2C=C[C@@H](CN)C=C2)cc1  C9–H24  0.1098               0.1010       3365                                             13.4

COC(=O)[C@H](O)[C@H](O)C[Si](C)(C)C:

C1: at (-0.2428, -0.2586, -0.2171); force (499, -1715, -1460)
O2: at (-0.1394, -0.1595, -0.2283); force (-99, -130, -22)
C3: at (-0.0183, -0.2020, -0.1932); force (60, -39, 27)
O4: at (0.0069, -0.3137, -0.1550); force (-9, 33, -9)
C5: at (0.0860, -0.0934, -0.2040); force (10, -6, -23)
O6: at (0.2126, -0.1468, -0.1732); force (-16, -12, 6)
C7: at (0.0553, 0.0236, -0.1095); force (-14, 21, -9)
O8: at (0.1632, 0.1153, -0.1187); force (17, -14, 5)
C9: at (0.0306, -0.0205, 0.0341); force (13, 0, 19)
Si10: at (0.0158, 0.1223, 0.1565); force (1, 17, -12)
C11: at (-0.0743, 0.0579, 0.3072); force (-11, -30, 9)
C12: at (-0.0833, 0.2598, 0.0778); force (5, -4, 13)
C13: at (0.1838, 0.1852, 0.2079); force (20, -11, -2)
H14: at (-0.3342, -0.2084, -0.2471); force (51, -73, -56)
H15: at (-0.2192, -0.3508, -0.2892); force (-532, 1989, 1575)
H16: at (-0.2498, -0.2939, -0.1146); force (38, -72, -54)
H17: at (0.0872, -0.0555, -0.3065); force (-4, -1, 12)
H18: at (0.1973, -0.2373, -0.1429); force (5, 15, -6)
H19: at (-0.0321, 0.0762, -0.1478); force (1, -5, 1)
H20: at (0.2434, 0.0632, -0.1067); force (-10, 16, -3)
H21: at (-0.0622, -0.0785, 0.0389); force (-12, -12, -5)
H22: at (0.1111, -0.0876, 0.0660); force (-3, 2, 4)
H23: at (-0.0852, 0.1359, 0.3827); force (3, 5, 3)
H24: at (-0.1743, 0.0225, 0.2815); force (10, 5, 1)
H25: at (-0.0204, -0.0252, 0.3530); force (-4, 13, -8)
H26: at (-0.0307, 0.3007, -0.0085); force (-1, -1, -3)
H27: at (-0.0998, 0.3412, 0.1487); force (2, -6, -5)
H28: at (-0.1811, 0.2245, 0.0447); force (-2, 4, -3)
H29: at (0.1744, 0.2612, 0.2856); force (-1, 6, 3)
H30: at (0.2456, 0.1045, 0.2479); force (-11, 8, -4)
H31: at (0.2361, 0.2292, 0.1231); force (-7, -5, 4)

Cc1ccc([C@@H]2C=C[C@@H](CN)C=C2)cc1:

C1: at (-0.1771, 0.2190, -0.4446); force (-6, -13, 5)
C2: at (-0.1447, 0.1440, -0.3185); force (38, 9, 4)
C3: at (-0.2355, 0.0544, -0.2628); force (-37, -4, -22)
C4: at (-0.2065, -0.0128, -0.1444); force (6, -1, 5)
C5: at (-0.0856, 0.0078, -0.0788); force (0, -8, 10)
C6: at (-0.0521, -0.0649, 0.0502); force (-3, -2, 18)
C7: at (-0.0338, 0.0330, 0.1628); force (3, 15, 12)
C8: at (0.0770, 0.0421, 0.2364); force (-101, -47, -17)
C9: at (0.1953, -0.0483, 0.2214); force (-2545, -1735, 482)
C10: at (0.2203, -0.1269, 0.3521); force (-61, -67, 8)
N11: at (0.1134, -0.2161, 0.3937); force (-18, 7, 33)
C12: at (0.1796, -0.1422, 0.1060); force (-58, -74, -29)
C13: at (0.0691, -0.1519, 0.0319); force (10, -7, -19)
C14: at (0.0058, 0.0973, -0.1344); force (25, -1, 9)
C15: at (-0.0233, 0.1641, -0.2524); force (-34, 9, -22)
H16: at (-0.0870, 0.2413, -0.5013); force (8, 3, 0)
H17: at (-0.2262, 0.3138, -0.4219); force (-2, 9, -1)
H18: at (-0.2442, 0.1616, -0.5083); force (-7, 0, 0)
H19: at (-0.3301, 0.0367, -0.3126); force (19, 1, 11)
H20: at (-0.2785, -0.0823, -0.1031); force (-3, -1, 1)
H21: at (-0.1379, -0.1290, 0.0733); force (3, 2, -1)
H22: at (-0.1160, 0.1014, 0.1806); force (1, 7, -4)
H23: at (0.0826, 0.1171, 0.3146); force (3, 15, 8)
H24: at (0.2778, 0.0081, 0.2065); force (2751, 1875, -489)
H25: at (0.2388, -0.0557, 0.4328); force (-6, 7, 2)
H26: at (0.3114, -0.1859, 0.3405); force (3, 1, -3)
H27: at (0.0946, -0.2833, 0.3203); force (3, -1, -6)
H28: at (0.0277, -0.1634, 0.4055); force (19, -9, -4)
H29: at (0.2635, -0.2076, 0.0846); force (-7, 11, 2)
H30: at (0.0649, -0.2233, -0.0496); force (4, 6, 7)
H31: at (0.1006, 0.1139, -0.0847); force (-8, -2, 0)
H32: at (0.0491, 0.2329, -0.2943); force (0, -2, -2)